Calculated heats of reaction (gas phase, 298.15 K, machine-learned potential, ±0.03 eV)

reaction: type | heat of reaction (eV) | ΔG (eV)
- Clc1ccc(Br)[nH]1 + Cl (hydrogen chloride) → Clc1ccc(Cl)[nH]1 + Br (hydrogen bromide): exchange of bromine for chlorine | 0.052 | 0.070
- Clc1ccc(Br)[nH]1 + ClCl (chlorine) → Clc1cc(Br)[nH]c1Cl + Cl (hydrogen chloride): chlorination of the aromatic ring | -1.121 | -1.106
- Clc1ccc(Cc2ccccc2)[nH]1 + ClCl (chlorine) → Clc1cc(Cc2ccccc2)[nH]c1Cl + Cl (hydrogen chloride): chlorination of the aromatic ring | -1.156 | -1.127
- Clc1ccc(Cc2ccccc2)[nH]1 + O[N+](=O)[O-] (nitric acid) → O=[N+]([O-])c1cc(Cc2ccccc2)[nH]c1Cl + O (water): nitration of the aromatic ring with nitric acid | -1.224 | -1.148